Interaction energies of O=C(Cl)CS and CNC(C)=O, S···N, calculated (isolated molecules, molecules kept rigid in the shapes that they have in contact, zero with the same shapes far apart, from a machine-learned potential, ±0.1 kcal/mol)

distance (Å): interaction energy (kcal/mol)
- 3.21: -3.6
- 3.41: -5.3
- 3.61: -5.7
- 3.81: -5.4
- 4.01: -4.9
- 4.31: -3.9
- 4.61: -3.1
- 5.11: -2.0
- 5.61: -1.3
- 6.61: -0.7
- 7.61: -0.4
- 9.61: -0.2